Reaction thermochemistry, calculated (gas phase, 298.15 K, machine-learned potential, ±0.04 eV)

reaction: type; ΔH (eV); Gibbs energy of reaction (eV)
C#CN=CC=COc1ccccc1 + nitric acid, O[N+](=O)[O-] ⇌ C#CN=CC=COc1cccc([N+](=O)[O-])c1 + water, O: nitration of the aromatic ring with nitric acid; -1.244; -1.171
N#Cc1cccc(C=CCF)c1 + chlorine, ClCl ⇌ N#Cc1cccc(C=CC(F)Cl)c1 + hydrogen chloride, Cl: chlorination of a saturated carbon; -1.315; -1.282
COC(=N)Cc1ccc(C(F)(F)F)cc1 + nitric acid, O[N+](=O)[O-] ⇌ COC(=N)Cc1ccc(C(F)(F)F)c([N+](=O)[O-])c1 + water, O: nitration of the aromatic ring with nitric acid; -0.931; -0.851
CC(=O)CC(=O)c1cccc(C(=O)O)c1 + methanol, CO ⇌ COC(=O)c1cccc(C(=O)CC(C)=O)c1 + water, O: esterification with methanol; -0.226; -0.176
NCC1CCC(C(N)=O)C1 + water, O ⇌ ammonia, N + NCC1CCC(C(=O)O)C1: hydrolysis of the C(=O)-N bond; 0.091; 0.109